## Geometry, computed (gas phase, Å, at the energy minimum)

23
C7H11BO4
O 2.672 -1.899 0.153
H -0.614 -2.031 -2.122
O 3.502 -0.055 1.116
C 0.844 0.904 0.206
H -1.642 2.852 2.381
O -2.809 1.412 0.887
H 1.523 -0.277 -1.464
C -1.988 -1.312 -0.533
H 1.183 1.575 0.987
H 2.607 1.042 -0.971
H -2.865 -1.526 -1.125
H -3.055 0.741 0.247
C -0.642 -1.616 -1.125
B -1.452 1.544 0.973
C 1.928 0.265 -0.618
C -1.074 -0.185 -0.973
H 0.125 -1.981 -0.460
O -0.945 2.424 1.881
H 3.941 -0.740 1.637
H -2.099 -1.470 0.531
H -1.381 0.307 -1.889
C 2.722 -0.699 0.224
C -0.479 0.724 0.057

Structure: O=C(O)C/C=C(/B(O)O)C1CC1

27
C11H13NOS
H -1.691 -1.087 0.596
C 0.687 -3.110 -1.848
H 1.272 -2.910 -2.748
O 1.794 -1.781 0.251
H -1.791 -1.792 -2.112
H -1.049 -0.224 -1.754
C -1.804 0.754 1.716
H -3.586 1.354 2.681
C 2.929 2.551 1.036
H -0.308 2.694 0.264
C 0.769 -1.319 -0.234
C -1.124 -0.199 0.861
H -0.500 -1.165 -3.147
C -0.857 -1.227 -2.117
C 1.026 1.034 0.620
C -3.104 0.647 2.023
H -1.218 1.563 2.131
C 0.147 -0.116 0.410
N 0.144 -1.882 -1.301
H 1.328 -3.573 -1.106
H -3.710 -0.153 1.619
H 3.902 2.957 1.253
C 1.777 3.236 0.766
C 0.686 2.364 0.527
S 2.703 0.857 0.991
H -0.133 -3.781 -2.105
H 1.712 4.312 0.730

Structure: C=C/C=C(/C(=O)N(C)C)c1cccs1

21
C8H10O3
H -0.236 -2.910 -0.548
C 0.392 3.963 -2.237
H -0.120 -1.253 2.813
H 0.037 4.655 -2.985
C -0.668 0.990 -0.347
C -0.647 -1.778 2.019
C -0.368 2.947 -1.808
O 0.569 -3.752 2.349
C -0.141 0.085 0.686
O -1.047 -0.867 0.996
C 0.079 2.007 -0.802
H -1.363 2.806 -2.214
C 0.642 -2.971 0.094
H -1.669 0.804 -0.712
H 1.386 4.118 -1.840
H 1.182 -3.894 -0.088
C 0.238 -2.919 1.538
H -1.567 -2.205 2.410
H 1.073 2.137 -0.389
H 1.278 -2.117 -0.135
O 0.949 0.152 1.199

Structure: C=C/C=C/C(=O)OCC(C)=O

13
C4H6BrNO
H -0.988 -1.175 1.538
H 1.466 0.164 1.603
H -2.274 1.306 -0.560
H 2.702 -0.392 0.351
C -1.307 0.957 -0.897
C -0.770 -0.074 0.042
Br -0.118 2.502 -0.956
C 0.590 -0.619 -0.250
H -1.355 0.593 -1.919
C 1.680 -0.400 0.704
N -1.485 -0.442 1.026
O 1.017 -1.663 0.615
H 0.843 -0.757 -1.296

Structure: N=C(CBr)[C@H]1CO1

36
C15H18FNO
C -2.143 3.479 -2.178
C 1.454 -3.468 3.892
N 0.695 -0.802 -0.011
H -0.400 4.236 -1.083
C 0.025 -4.388 2.223
F 2.008 -3.549 5.111
C 1.185 -2.310 1.825
H -2.551 1.393 -2.715
C -0.487 1.735 -2.235
C -1.237 3.555 -0.913
C -1.785 2.148 -2.906
C 0.024 0.311 -2.106
H -1.974 4.338 -2.826
H -1.779 3.909 -0.038
H 1.975 0.357 -1.099
C 1.769 -2.393 3.087
C 0.920 0.370 -0.838
H 0.567 -0.063 -2.971
C 1.556 -1.123 0.987
H 2.459 -1.629 3.414
O 2.579 -0.490 1.197
H 0.381 -5.297 4.155
H 0.325 2.368 -2.616
H 1.362 2.444 -0.323
H -0.215 -1.226 -0.018
H -0.824 -0.360 -1.932
H -0.638 -5.169 1.881
C -0.717 2.134 -0.787
H -3.196 3.493 -1.904
H -1.708 2.274 -3.985
C 0.317 -3.312 1.392
H 0.525 1.574 0.959
C 0.590 -4.473 3.490
C 0.578 1.712 -0.119
H -0.107 -3.282 0.398
H -1.532 1.500 -0.410

Structure: O=C(NC1C[C@H]2CCC[C@@H]2C1)c1cccc(F)c1

36
C15H18FNO
C 1.143 -2.713 0.572
H 1.724 -4.235 -0.800
C 1.517 -3.194 2.880
H 0.751 3.702 -1.879
H -2.515 1.210 -1.502
H -3.075 3.142 -0.080
H 1.186 0.695 -1.851
C 1.663 -3.962 0.242
H 2.358 -5.093 3.376
C -0.792 -0.021 -1.269
C 2.093 -4.824 1.243
O 1.133 -1.965 -1.684
H -2.637 0.166 -0.092
H 2.488 -5.795 0.985
H -0.704 -0.955 0.641
C 0.693 -1.830 -0.553
C -1.330 3.909 -1.187
C 0.122 2.101 -0.517
C -1.947 0.776 -0.677
N -0.224 -0.881 -0.238
H -1.806 3.856 0.910
C -1.995 3.251 0.022
H 0.720 -1.340 2.204
C -1.281 1.897 0.141
H -1.187 1.594 1.184
C 1.073 -2.318 1.907
H 0.559 4.202 -0.202
H -0.173 1.537 -2.592
H -1.698 3.455 -2.110
C 0.145 3.563 -0.984
C 2.023 -4.445 2.580
F 1.462 -2.807 4.165
C 0.187 1.081 -1.665
H -1.518 4.980 -1.252
H 0.921 1.901 0.196
H -1.079 -0.641 -2.118

Structure: O=C(N[C@H]1C[C@@H]2CCC[C@@H]2C1)c1cccc(F)c1